## Car of single atoms of C and O, C22O4, computed

Start (Å):
C (-4.41, -0.01, -0.02); C (-3.08, -0.00, -0.02); C (-1.77, -0.06, 0.05); C (-0.45, -0.17, 0.02); C (0.79, -0.02, 0.11); C (2.09, 0.11, -0.03); C (3.30, 0.04, 0.00); C (4.26, 0.19, 0.13); C (4.43, 1.51, 0.01); C (3.30, 1.82, 0.05); C (2.16, 1.84, 0.06); C (1.49, 3.22, 0.01); C (0.53, 3.57, 0.15); C (-0.81, 3.60, -0.05); C (-1.76, 3.20, -0.12); C (-2.46, 2.04, 0.06); C (-3.54, 1.71, 0.07); C (-4.42, 1.40, 0.02); O (-1.37, -1.28, -0.00); O (-3.90, -1.33, -0.02); O (-3.24, -2.49, 0.07); O (-1.95, -2.41, -0.01); C (3.92, -1.29, -0.01); C (1.38, -1.33, 0.00); C (2.05, -2.49, 0.07); C (3.24, -2.38, -0.10)

Relaxed: C22O2 and O2
Energy released: 1369 kcal/mol, ±2%

Relaxed positions (Å):
C (-4.08, 0.90, -0.01); C (-2.95, 0.08, -0.02); C (-1.74, -0.44, -0.02); C (-0.37, -0.68, -0.01); C (0.97, -0.75, -0.01); C (2.08, 0.26, 0.02); C (3.32, -0.34, 0.03); C (4.61, 0.09, 0.04); C (4.60, 1.47, 0.05); C (3.54, 2.16, 0.05); C (2.20, 1.71, 0.04); C (1.11, 2.60, 0.05); C (0.24, 3.46, 0.06); C (-0.89, 4.19, 0.07); C (-2.08, 4.50, 0.08); C (-3.41, 4.25, 0.07); C (-4.20, 3.29, 0.05); C (-4.69, 2.06, 0.02); O (-1.27, -1.76, -0.04); O (-4.27, -0.47, -0.04); O (-3.20, -4.09, 0.17); O (-2.16, -4.66, -0.05); C (4.31, -1.35, 0.01); C (1.56, -2.08, -0.03); C (2.57, -2.78, -0.04); C (3.98, -2.65, -0.02)

* * *

## Ladder of single atoms of B and N, B8N8

Start (Å):
B (0.04, 1.30, -0.05); N (-0.07, 2.76, -0.06); B (-0.00, 4.21, -0.02); N (0.03, 5.72, -0.01); B (0.09, 7.24, 0.05); N (-0.04, 8.48, -0.13); B (3.08, 0.05, 0.05); N (3.01, 1.35, 0.05); B (2.99, 2.88, 0.01); N (2.97, 4.33, 0.00); B (3.12, 5.85, -0.01); N (3.02, 7.19, -0.03); B (3.02, 8.58, 0.05); N (1.55, 1.65, -0.08); B (1.51, 4.53, 0.06); N (1.47, 7.26, 0.01)

Relaxed: B8N8
Energy released: 23.1 eV, ±2%

* * *

## Spiral of single atoms of O and Si, Si14O15

Start (Å):
O (-0.44, 0.96, -0.01); Si (-1.70, -0.15, -0.05); O (-1.19, -1.65, 0.01); Si (0.19, -2.48, 0.09); O (1.90, -2.12, 0.05); Si (2.98, -0.94, -0.01); O (3.30, 0.75, 0.00); Si (2.86, 2.22, 0.06); O (1.60, 3.47, 0.12); Si (0.05, 4.04, 0.02); O (-1.63, 3.92, 0.09); Si (-3.12, 3.19, -0.11); O (-4.21, 1.90, 0.06); Si (-4.78, 0.31, -0.01); O (-4.88, -1.23, 0.01); Si (-4.39, -2.97, -0.06); O (-3.32, -4.24, 0.05); Si (-1.86, -5.22, 0.02); O (-0.22, -5.61, 0.08); Si (1.45, -5.81, -0.03); O (2.99, -5.24, -0.04); Si (4.37, -4.19, 0.10); O (5.54, -2.97, -0.03); Si (6.25, -1.44, 0.05); O (6.47, 0.31, -0.04); Si (6.39, 2.00, -0.02); O (5.85, 3.50, 0.01); Si (4.71, 5.10, 0.01); O (3.59, 6.26, -0.07)

Relaxed: Si14O15
Energy released: 2734 kJ/mol, ±2%

Relaxed positions (Å):
O 0.32 2.69 -2.03
Si 0.16 1.21 -1.52
O 1.21 0.19 -2.24
Si 2.21 -0.99 -1.68
O 1.49 -1.33 -0.20
Si 0.79 -0.37 0.92
O 0.75 1.18 0.16
Si 1.21 2.79 1.12
O 0.46 3.85 0.26
Si -0.28 4.20 -1.36
O -1.82 3.58 -0.88
Si -3.33 3.09 -1.10
O -3.14 1.47 -1.51
Si -2.03 0.29 -1.45
O -2.23 -0.53 -0.03
Si -1.46 -0.80 1.39
O -1.72 -2.33 1.89
Si -1.26 -3.91 1.95
O 0.09 -3.92 1.01
Si 1.07 -4.30 -0.27
O 2.57 -4.18 0.40
Si 3.64 -3.35 1.31
O 4.84 -3.04 0.24
Si 6.13 -2.41 -0.57
O 5.61 -0.86 -0.83
Si 4.29 0.07 -0.52
O 4.07 -0.08 1.09
Si 3.38 -0.25 2.60
O 1.75 -0.25 2.21